**Isomers, computed (isolated molecules, 298.15 K)**

C11H22N2O3S (±1.1 kJ/mol)

isomer: ΔH relative to the lowest isomer listed (kJ/mol)
CC(=O)N[C@H]1C[C@@H](S(C)(=O)=O)CC[C@@H]1N(C)C: 0.0
CC(=O)N[C@H]1C[C@H](S(C)(=O)=O)CC[C@@H]1N(C)C: 16.9
CC(=O)N[C@H]1C[C@H](S(C)(=O)=O)CC[C@H]1N(C)C: 2.9
CC(=O)N[C@H]1C[C@@H](S(C)(=O)=O)CC[C@H]1N(C)C: 15.6

C14H19NO (±3 kJ/mol)

c1cc2c(c(N[C@H]3CCCCO3)c1)CCC2: 0.0
C=C[C@H](O/C=C/N(C)C)c1ccc(C)cc1: 204.1
Cc1ccc(COC(=N)CC2CCC2)cc1: 97.0
C=CCCN(C)C(=O)Cc1ccc(C)cc1: 34.4
CNCc1ccc(C(C)C)c(C#COC)c1: 266.2
c1ccc2c(c1)NC[C@H]1COCCCC[C@@H]21: 49.0
C=C[C@H](OC/C=C/CN)c1ccc(C)cc1: 171.2
CC(=O)C1CCN(Cc2ccccc2)CC1: 20.7

C17H26ClN3S2 (±1.4 kJ/mol)

Cl[C@H]1C[C@H]([C@@H](CCC2CCCC2)Sc2ncns2)[C@H]2CNC[C@@H]21: 42.2
Cl[C@H]1C[C@H]([C@H](CCC2CCCC2)Sc2ncns2)[C@H]2CNC[C@@H]21: 45.6
Cl[C@H]1C[C@H]([C@H](CCC2CCCC2)Sc2ncns2)[C@H]2CNC[C@H]21: 0.0
Cl[C@H]1C[C@H]([C@@H](CCC2CCCC2)Sc2ncns2)[C@H]2CNC[C@H]21: 8.7